# Electron affinities of radicals (computed, isolated molecules, 298.15 K, from a machine-learned potential, ±1.9 kJ/mol)

| radical | anion | electron affinity (kJ/mol) |
| --- | --- | --- |
| O=[N+]([O-])c1ccc([S])s1 | O=[N+]([O-])c1ccc([S-])s1 | 310 |
| [O]Cc1ccc(S)s1 | [O-]Cc1ccc(S)s1 | 239 |
| OCc1ccc([S])s1 | OCc1ccc([S-])s1 | 237 |